Calculated heats of reaction (isolated molecules, 298.15 K, ±4 kJ/mol)

reaction	ΔH (kJ/mol)	ΔG (kJ/mol)	log10 K
OC(CC(F)(F)F)c1cccc(C(F)(F)F)c1 = O=C(CC(F)(F)F)c1cccc(C(F)(F)F)c1 + hydrogen ([H][H])	69.0	31.9	-5.6
O=C(CC(F)(F)F)c1cc(C(F)(F)F)ccc1[N+](=O)[O-] + water (O) = O=C(CC(F)(F)F)c1cccc(C(F)(F)F)c1 + nitric acid (O[N+](=O)[O-])	97.1	89.8	-15.7
O=C(c1cccc(C(F)(F)F)c1)C(Cl)C(F)(F)F + hydrogen chloride (Cl) = O=C(CC(F)(F)F)c1cccc(C(F)(F)F)c1 + chlorine (ClCl)	90.3	86.2	-15.1
CN=C(CC(F)(F)F)c1cccc(C(F)(F)F)c1 + water (O) = O=C(CC(F)(F)F)c1cccc(C(F)(F)F)c1 + methylamine (CN)	8.2	0.7	-0.1
OC(O)(CC(F)(F)F)c1cccc(C(F)(F)F)c1 = O=C(CC(F)(F)F)c1cccc(C(F)(F)F)c1 + water (O)	22.3	-28.1	4.9
O=C(CC(F)(F)F)c1cc(C(F)(F)F)ccc1Cl + hydrogen chloride (Cl) = O=C(CC(F)(F)F)c1cccc(C(F)(F)F)c1 + chlorine (ClCl)	104.0	101.4	-17.8
O=C(CC(F)(F)F)c1cccc(C(F)(F)F)c1Cl + hydrogen chloride (Cl) = O=C(CC(F)(F)F)c1cccc(C(F)(F)F)c1 + chlorine (ClCl)	92.3	88.7	-15.5
Cc1cccc(C(=O)CC(F)(F)F)c1 + fluoroform (FC(F)F) = O=C(CC(F)(F)F)c1cccc(C(F)(F)F)c1 + methane (C)	-16.4	-5.6	1.0